**Tautomers (calculated, gas phase, 298.15 K, ±0.5 kcal/mol)**

| tautomer A | tautomer B | ΔH (A to B) (kcal/mol) | ΔG (A to B) (kcal/mol) | B at equilibrium (%) |
| --- | --- | --- | --- | --- |
| CSC1C=CN=CC1=O | CSc1ccncc1O | -23.7 | -23.4 | >99 |
| COC(O)=CNC(=O)CBr | COC(=O)CNC(=O)CBr | -22.1 | -23.2 | >99 |
| COC(O)=CNC(O)=CBr | COC(=O)CNC(=O)CBr | -48.7 | -49.1 | >99 |
| COC(=O)CNC(O)=CBr | COC(=O)CNC(=O)CBr | -23.1 | -23.7 | >99 |
| COC(=O)CN=C(O)CBr | COC(=O)CNC(=O)CBr | -14.4 | -15.6 | >99 |
| CC(=O)OC1C=C(O)OC1 | CC(=O)OC1COC(=O)C1 | -21.3 | -21.0 | >99 |
| C=C(O)OC1C=C(O)OC1 | CC(=O)OC1COC(=O)C1 | -47.3 | -47.8 | >99 |
| C=C(O)OC1COC(=O)C1 | CC(=O)OC1COC(=O)C1 | -26.6 | -27.3 | >99 |
| CP(C)NC(=N)S | CP(C)NC(N)=S | -12.9 | -13.0 | >99 |
| CP(C)N=C(N)S | CP(C)NC(N)=S | -10.3 | -10.6 | >99 |
| C=C(O)OC1CCN(C#N)CC1 | CC(=O)OC1CCN(C#N)CC1 | -26.8 | -27.4 | >99 |
| NCc1ccc(=S)[nH]c1 | NCc1ccc(S)nc1 | -1.3 | -1.8 | 95 |
| CC(C)N1CC(=C(N)O)C=C1O | CC(C)N1CC(C(N)=O)CC1=O | -47.7 | -48.1 | >99 |
| CC(C)N1CC(C(=N)O)C=C1O | CC(C)N1CC(C(N)=O)CC1=O | -40.2 | -40.9 | >99 |
| CC(C)N1CC(C(N)=O)C=C1O | CC(C)N1CC(C(N)=O)CC1=O | -26.8 | -27.4 | >99 |
| CC(C)N1CC(=C(N)O)CC1=O | CC(C)N1CC(C(N)=O)CC1=O | -22.3 | -22.6 | >99 |
| C=C(O)OC1=NC(=[N+]([O-])O)C=N1 | CC(=O)Oc1nc([N+](=O)[O-])c[nH]1 | -38.9 | -39.9 | >99 |
| C=C(O)Oc1nc([N+](=O)[O-])c[nH]1 | CC(=O)Oc1nc([N+](=O)[O-])c[nH]1 | -24.0 | -24.5 | >99 |
| CC(=O)OC1=NC(=[N+]([O-])O)C=N1 | CC(=O)Oc1nc([N+](=O)[O-])c[nH]1 | -17.2 | -17.2 | >99 |
| C=C(O)Oc1ncc([N+](=O)[O-])[nH]1 | CC(=O)Oc1nc([N+](=O)[O-])c[nH]1 | -22.9 | -23.7 | >99 |
| COCCCCCC(=N)O | COCCCCCC(N)=O | -11.0 | -12.7 | >99 |
| COCCCCC=C(N)O | COCCCCCC(N)=O | -24.4 | -24.8 | >99 |
| N=C(O)C1C=CC=C2C=C(C(=O)O)N=C21 | NC(=O)c1cccc2cc(C(=O)O)[nH]c12 | -52.4 | -52.4 | >99 |
| NC(=O)C1C=CC=C2C=C(C(=O)O)N=C21 | NC(=O)c1cccc2cc(C(=O)O)[nH]c12 | -39.4 | -39.1 | >99 |
| NC(=O)c1cccc2c1=NC(=C(O)O)C=2 | NC(=O)c1cccc2cc(C(=O)O)[nH]c12 | -32.5 | -32.6 | >99 |
| CCCN=C(O)OCCC | CCCNC(=O)OCCC | -19.3 | -19.3 | >99 |
| C=CCC=C(O)C=CC(C)(C)C | C=CCCC(=O)C=CC(C)(C)C | -8.4 | -9.0 | >99 |